# Conformers (calculated, isolated molecules, atoms numbered as in the SMILES, hydrogens last, from a machine-learned potential, ±0.4 kJ/mol)

## CP(C)[C@H]1CCc2cnoc2[C@@H]1C#C[C@H]1CCCCCO1

| conformer | shape | ΔE (kJ/mol) |
| --- | --- | --- |
| 1 | C1-P2-C4-C5 62° | 0.00 |
| 2 | C1-P2-C4-C5 64° | 1.40 |
| 3 | C1-P2-C4-C5 163° | 1.91 |
| 4 | C1-P2-C4-C5 164° | 3.34 |
| 5 | C1-P2-C4-C5 164° | 6.90 |

## CP(C)[C@H]1CN([C@](O)(F)CN)[C@H](NN)C[C@@H]1O[C@H]1[C@@H](Br)CC[C@H]1O

| conformer | shape | ΔE (kJ/mol) |
| --- | --- | --- |
| 1 | C1-P2-C4-C5 61°; C5-N6-C7-O8 -165°; N6-C7-O8-H34 -41°; N6-C7-C10-N11 -53°; C7-C10-N11-H37 -51°; P2 on C4 equatorial; C7 on N6 equatorial; N13 on C12 equatorial; O17 on C16 equatorial; hydrogen bond O24-H···O17 2.12 Å | 0.00 |
| 2 | C1-P2-C4-C5 60°; C5-N6-C7-O8 -70°; N6-C7-O8-H34 -36°; N6-C7-C10-N11 -97°; C7-C10-N11-H37 -52°; P2 on C4 axial; C7 on N6 equatorial; N13 on C12 axial; O17 on C16 axial; hydrogen bond N13-H···O17 2.26 Å; hydrogen bond N14-H···O24 2.21 Å | 0.35 |
| 3 | C1-P2-C4-C5 32°; C5-N6-C7-O8 -172°; N6-C7-O8-H34 -44°; N6-C7-C10-N11 -171°; C7-C10-N11-H37 52°; P2 on C4 equatorial; C7 on N6 equatorial; N13 on C12 equatorial; O17 on C16 equatorial | 7.58 |
| 4 | C1-P2-C4-C5 74°; C5-N6-C7-O8 -152°; N6-C7-O8-H34 30°; N6-C7-C10-N11 -175°; C7-C10-N11-H37 -63°; P2 on C4 axial; C7 on N6 axial; N13 on C12 axial; O17 on C16 axial; hydrogen bond N13-H···O17 2.10 Å | 8.31 |
| 5 | C1-P2-C4-C5 -90°; C5-N6-C7-O8 -50°; N6-C7-O8-H34 -31°; N6-C7-C10-N11 180°; C7-C10-N11-H37 -59°; P2 on C4 axial; C7 on N6 equatorial; N13 on C12 axial; O17 on C16 axial; hydrogen bond N14-H···O17 2.07 Å | 21.36 |

## CP(C)[C@H]1CN([C@@](O)(F)CN)[C@H](NN)C[C@H]1O[C@@H]1[C@@H](O)CC[C@H]1Br

| conformer | shape | ΔE (kJ/mol) |
| --- | --- | --- |
| 1 | C1-P2-C4-C5 -26°; C5-N6-C7-O8 173°; N6-C7-O8-H34 41°; N6-C7-C10-N11 173°; C7-C10-N11-H37 61°; P2 on C4 equatorial; C7 on N6 axial; N13 on C12 equatorial; O17 on C16 axial | 0.00 |
| 2 | C1-P2-C4-C5 -25°; C5-N6-C7-O8 173°; N6-C7-O8-H34 40°; N6-C7-C10-N11 -82°; C7-C10-N11-H37 -61°; P2 on C4 equatorial; C7 on N6 axial; N13 on C12 equatorial; O17 on C16 axial | 1.55 |
| 3 | C1-P2-C4-C5 -26°; C5-N6-C7-O8 -41°; N6-C7-O8-H34 -154°; N6-C7-C10-N11 161°; C7-C10-N11-H37 87°; P2 on C4 equatorial; C7 on N6 equatorial; N13 on C12 equatorial; O17 on C16 axial; hydrogen bond O8-H···N11 1.88 Å | 21.70 |
| 4 | C1-P2-C4-C5 36°; C5-N6-C7-O8 -168°; N6-C7-O8-H34 -98°; N6-C7-C10-N11 76°; C7-C10-N11-H37 164°; P2 on C4 axial; C7 on N6 equatorial; N13 on C12 axial; O17 on C16 equatorial; hydrogen bond O8-H···N11 2.03 Å | 40.01 |
| 5 | C1-P2-C4-C5 150°; C5-N6-C7-O8 15°; N6-C7-O8-H34 -98°; N6-C7-C10-N11 72°; C7-C10-N11-H37 158°; P2 on C4 axial; C7 on N6 equatorial; N13 on C12 axial; O17 on C16 equatorial; hydrogen bond O8-H···N11 2.11 Å | 41.71 |

## CP(C)[C@H]1CN[C@H](C(=O)O)C[C@H]2CCS[C@H]([C@H](N)F)OC[C@@H]2C1

| conformer | shape | ΔE (kJ/mol) |
| --- | --- | --- |
| 1 | C1-P2-C4-C5 177°; N6-C7-C8-O9 0°; C7-C8-O10-H35 180°; S15-C16-C17-N18 64°; C16-C17-N18-H45 -58°; hydrogen bond N6-H···O9 2.16 Å | 0.00 |
| 2 | C1-P2-C4-C5 -53°; N6-C7-C8-O9 1°; C7-C8-O10-H35 180°; S15-C16-C17-N18 -74°; C16-C17-N18-H45 -61°; hydrogen bond N6-H···O9 2.15 Å | 7.73 |
| 3 | C1-P2-C4-C5 163°; N6-C7-C8-O9 -135°; C7-C8-O10-H35 179°; S15-C16-C17-N18 58°; C16-C17-N18-H45 -61° | 7.81 |
| 4 | C1-P2-C4-C5 163°; N6-C7-C8-O9 -134°; C7-C8-O10-H35 180°; S15-C16-C17-N18 -79°; C16-C17-N18-H45 -57° | 7.92 |
| 5 | C1-P2-C4-C5 177°; N6-C7-C8-O9 -1°; C7-C8-O10-H35 180°; S15-C16-C17-N18 -152°; C16-C17-N18-H45 -48°; hydrogen bond N6-H···O9 2.16 Å | 11.28 |

## CP(C)[C@H]1CN[C@H](C(=O)O)C[C@@H]2CCS[C@H]([C@H](N)F)OC[C@H]2C1

| conformer | shape | ΔE (kJ/mol) |
| --- | --- | --- |
| 1 | C1-P2-C4-C5 175°; N6-C7-C8-O9 168°; C7-C8-O10-H35 2°; S15-C16-C17-N18 167°; C16-C17-N18-H45 -66°; hydrogen bond O10-H···N6 1.85 Å | 0.00 |
| 2 | C1-P2-C4-C5 58°; N6-C7-C8-O9 -172°; C7-C8-O10-H35 -2°; S15-C16-C17-N18 64°; C16-C17-N18-H45 -61°; hydrogen bond O10-H···N6 1.84 Å | 3.24 |
| 3 | C1-P2-C4-C5 -87°; N6-C7-C8-O9 -9°; C7-C8-O10-H35 -1°; S15-C16-C17-N18 59°; C16-C17-N18-H45 -59°; hydrogen bond N6-H···O9 2.12 Å | 5.78 |
| 4 | C1-P2-C4-C5 -86°; N6-C7-C8-O9 -10°; C7-C8-O10-H35 -1°; S15-C16-C17-N18 -80°; C16-C17-N18-H45 -58°; hydrogen bond N6-H···O9 2.12 Å | 8.59 |
| 5 | C1-P2-C4-C5 40°; N6-C7-C8-O9 -10°; C7-C8-O10-H35 179°; S15-C16-C17-N18 178°; C16-C17-N18-H45 78°; hydrogen bond N6-H···O9 2.15 Å | 11.54 |

## CP(C)[C@H]1CN[C@H](C(=O)O)C[C@@H]2CCS[C@@H]([C@@H](N)F)OC[C@H]2C1

| conformer | shape | ΔE (kJ/mol) |
| --- | --- | --- |
| 1 | C1-P2-C4-C5 171°; N6-C7-C8-O9 -9°; C7-C8-O10-H35 179°; S15-C16-C17-N18 72°; C16-C17-N18-H45 -102°; hydrogen bond N6-H···O9 2.15 Å | 0.00 |
| 2 | C1-P2-C4-C5 -64°; N6-C7-C8-O9 -173°; C7-C8-O10-H35 179°; S15-C16-C17-N18 71°; C16-C17-N18-H45 55° | 0.57 |
| 3 | C1-P2-C4-C5 171°; N6-C7-C8-O9 -9°; C7-C8-O10-H35 179°; S15-C16-C17-N18 174°; C16-C17-N18-H45 -164°; hydrogen bond N6-H···O9 2.14 Å | 5.31 |
| 4 | C1-P2-C4-C5 179°; N6-C7-C8-O9 -168°; C7-C8-O10-H35 -5°; S15-C16-C17-N18 178°; C16-C17-N18-H45 42°; hydrogen bond O10-H···N6 1.86 Å | 10.87 |
| 5 | C1-P2-C4-C5 -176°; N6-C7-C8-O9 -164°; C7-C8-O10-H35 -5°; S15-C16-C17-N18 -170°; C16-C17-N18-H45 -172°; hydrogen bond O10-H···N6 1.89 Å | 13.65 |